One bond to hydrogen stretched or pressed: calculated positions (Å) and forces (eV/Å, ±0.009); atoms in the order of the SMILES, hydrogens last

molecule,bond,relaxed length (Å),length (Å),"force on H, away from its neighbour (eV/Å)",energy above the relaxed shape (eV)
C=C[C@H](OC/C=C\C(C)=O)N(C)C,C12–H25,1.089,1.307,-3.934,0.527
CS(=O)(=O)[C@H]1CC[C@@H]1c1cccs1,C1–H16,1.087,0.956,6.506,0.374

**C=C[C@H](OC/C=C\C(C)=O)N(C)C**

atom x y z Fx Fy Fz
C1 -1.958 1.668 -1.417 0.015 0.014 0.020
C2 -1.654 0.522 -2.019 -0.008 -0.002 -0.037
C3 -0.428 -0.300 -1.725 0.014 -0.057 0.037
O4 0.328 0.241 -0.644 0.002 -0.014 0.022
C5 -0.124 -0.205 0.623 0.005 0.010 -0.012
C6 0.759 0.426 1.648 -0.011 -0.011 -0.003
C7 0.655 0.299 2.978 0.020 0.027 -0.001
C8 -0.387 -0.517 3.635 -0.033 -0.032 -0.005
C9 -0.407 -0.494 5.141 0.009 0.018 0.004
O10 -1.189 -1.172 2.993 0.022 0.022 0.018
N11 0.388 -0.441 -2.897 0.206 -0.025 -0.177
C12 1.430 -1.437 -2.714 1.391 -0.477 -2.961
C13 0.952 0.816 -3.369 0.020 -0.004 -0.006
H14 -2.855 2.211 -1.674 -0.004 -0.006 0.005
H15 -1.309 2.088 -0.661 -0.003 -0.003 -0.011
H16 -2.301 0.110 -2.784 0.003 -0.004 0.007
H17 -0.748 -1.311 -1.443 -0.009 -0.005 0.002
H18 -0.073 -1.297 0.690 0.003 -0.004 -0.001
H19 -1.170 0.067 0.794 -0.005 0.001 -0.007
H20 1.549 1.043 1.238 0.006 0.006 0.004
H21 1.359 0.819 3.616 -0.013 -0.012 -0.010
H22 0.552 -0.837 5.531 -0.004 0.003 -0.004
H23 -1.206 -1.129 5.510 -0.006 -0.005 0.001
H24 -0.552 0.528 5.493 0.004 -0.013 -0.002
H25 2.028 -1.642 -3.858 -1.776 0.596 3.460
H26 2.182 -1.130 -1.978 0.119 -0.002 -0.193
H27 0.984 -2.376 -2.388 0.071 -0.019 -0.165
H28 1.444 0.639 -4.324 -0.010 -0.013 0.013
H29 0.161 1.546 -3.516 -0.025 0.016 0.012
H30 1.687 1.231 -2.670 -0.005 -0.003 -0.009

**CS(=O)(=O)[C@H]1CC[C@@H]1c1cccs1**

atom x y z Fx Fy Fz
C1 1.156 -0.976 2.142 3.031 -5.438 -0.090
S2 0.231 -2.139 1.188 0.137 -0.106 -0.041
O3 -1.090 -2.220 1.744 -0.050 0.026 0.038
O4 1.015 -3.331 1.035 -0.028 0.003 -0.009
C5 0.107 -1.353 -0.392 -0.030 -0.008 0.022
C6 -0.807 -2.047 -1.422 0.024 0.011 0.011
C7 -1.264 -0.640 -1.866 -0.040 -0.003 0.004
C8 -0.785 -0.090 -0.497 0.006 0.005 -0.005
C9 -0.169 1.256 -0.384 0.014 0.008 0.003
C10 -0.541 2.282 0.442 -0.001 -0.003 -0.008
C11 0.276 3.438 0.302 0.031 -0.005 -0.018
C12 1.261 3.267 -0.627 -0.004 0.033 0.014
S13 1.196 1.710 -1.336 -0.007 -0.020 -0.007
H14 2.143 -0.864 1.706 0.054 -0.083 -0.004
H15 1.226 -1.398 3.142 0.048 -0.068 -0.031
H16 0.687 -0.143 2.160 -3.195 5.666 0.127
H17 1.118 -1.191 -0.766 0.016 0.004 -0.011
H18 -0.323 -2.689 -2.149 0.002 -0.010 -0.011
H19 -1.605 -2.589 -0.918 -0.004 0.002 0.000
H20 -2.314 -0.496 -2.112 0.023 0.000 0.000
H21 -0.644 -0.255 -2.674 0.003 -0.001 -0.004
H22 -1.591 -0.177 0.233 0.000 -0.002 -0.004
H23 -1.376 2.208 1.121 -0.013 -0.008 0.012
H24 0.140 4.350 0.862 -0.002 0.008 0.006
H25 2.016 3.970 -0.936 -0.012 -0.013 0.005